Reaction energies, computed (gas phase, 298.15 K, ±0.9 kcal/mol)

reaction	type	ΔH (kcal/mol)
NCc1ccc(-c2ccc(F)cc2)cc1 + chlorine, ClCl ⇌ NCc1ccc(-c2ccc(F)cc2Cl)cc1 + hydrogen chloride, Cl	chlorination of the aromatic ring	-27.1
NCc1ccc(-c2ccc(F)cc2)cc1 + chlorine, ClCl ⇌ NCc1ccc(-c2ccc(F)cc2)c(Cl)c1 + hydrogen chloride, Cl	chlorination of the aromatic ring	-28.0
NCc1ccc(-c2ccc(F)cc2)cc1 + methane, C ⇌ methylamine, CN + Cc1ccc(-c2ccc(F)cc2)cc1	exchange of groups with methane	4.0
NCc1ccc(-c2ccc(F)cc2)cc1 + nitric acid, O[N+](=O)[O-] ⇌ NCc1ccc(-c2ccc(F)cc2[N+](=O)[O-])cc1 + water, O	nitration of the aromatic ring with nitric acid	-24.9